Conformers, computed (isolated molecules, atoms numbered as in the SMILES, hydrogens last, from a machine-learned potential, ±0.004 eV):

NS(=O)(=O)[C@@H]1C[C@@]2(S(N)(=O)=O)OCCCN[C@@H]2N1

conformer,shape,energy above the lowest (eV)
1,H19-N1-S2-O3 54°; N1-S2-C5-C6 72°; C6-C7-S8-N9 76°; C7-S8-N9-H24 -77°; hydrogen bond N1-H···O10 2.15 Å; hydrogen bond N16-H···O11 2.26 Å,0.000
2,H19-N1-S2-O3 58°; N1-S2-C5-C6 121°; C6-C7-S8-N9 42°; C7-S8-N9-H24 134°; hydrogen bond N1-H···O10 1.99 Å; hydrogen bond N9-H···O3 2.06 Å,0.091
3,H19-N1-S2-O3 -120°; N1-S2-C5-C6 57°; C6-C7-S8-N9 -80°; C7-S8-N9-H24 64°; hydrogen bond N9-H···N16 2.26 Å,0.152
4,H19-N1-S2-O3 1°; N1-S2-C5-C6 172°; C6-C7-S8-N9 -74°; C7-S8-N9-H24 -59°; hydrogen bond N9-H···O3 2.03 Å,0.159
5,H19-N1-S2-O3 -44°; N1-S2-C5-C6 122°; C6-C7-S8-N9 46°; C7-S8-N9-H24 131°; hydrogen bond N1-H···O10 2.06 Å; hydrogen bond N9-H···O4 2.22 Å; hydrogen bond N18-H···O10 2.20 Å,0.238

NS(=O)(=O)[C@@H]1C[C@]2(S(N)(=O)=O)OCCCN[C@@H]2N1

conformer,shape,energy above the lowest (eV)
1,H19-N1-S2-O3 -122°; N1-S2-C5-C6 -72°; C6-C7-S8-N9 -78°; C7-S8-N9-H24 76°; hydrogen bond N16-H···O4 2.24 Å,0.000
2,H19-N1-S2-O3 -8°; N1-S2-C5-C6 167°; C6-C7-S8-N9 39°; C7-S8-N9-H24 92°; hydrogen bond N16-H···O3 2.17 Å,0.009
3,H19-N1-S2-O3 3°; N1-S2-C5-C6 -72°; C6-C7-S8-N9 -71°; C7-S8-N9-H24 144°; hydrogen bond N16-H···O4 2.22 Å,0.011
4,H19-N1-S2-O3 -7°; N1-S2-C5-C6 50°; C6-C7-S8-N9 39°; C7-S8-N9-H24 92°,0.037
5,H19-N1-S2-O3 -124°; N1-S2-C5-C6 -73°; C6-C7-S8-N9 131°; C7-S8-N9-H24 -95°; hydrogen bond N16-H···O4 2.27 Å,0.080

NS(=O)(=O)[C@@H]1C[C@@]23CCCCN[C@@H]2CCN[C@@H]13

conformer,shape,energy above the lowest (eV)
1,H18-N1-S2-O3 129°; N1-S2-C5-C6 -72°; C6 on C7 axial; C8 on C7 axial; N12 on C13 equatorial; C5 on C17 axial,0.000
2,H18-N1-S2-O3 132°; N1-S2-C5-C6 49°; C6 on C7 axial; C8 on C7 axial; N12 on C13 equatorial; C5 on C17 axial,0.013
3,H18-N1-S2-O3 122°; N1-S2-C5-C6 165°; C6 on C7 axial; C8 on C7 axial; N12 on C13 equatorial; C5 on C17 axial,0.021
4,H18-N1-S2-O3 4°; N1-S2-C5-C6 -70°,0.051

NS(=O)(=O)[C@@H]1C[C@@]23CCCCN[C@H]2CCN[C@H]13

conformer,shape,energy above the lowest (eV)
1,H18-N1-S2-O3 -48°; N1-S2-C5-C6 -162°,0.000
2,H18-N1-S2-O3 31°; N1-S2-C5-C6 94°; hydrogen bond N1-H···N16 2.17 Å,0.012
3,H18-N1-S2-O3 -6°; N1-S2-C5-C6 104°,0.050
4,H18-N1-S2-O3 130°; N1-S2-C5-C6 -30°,0.071
5,H18-N1-S2-O3 -69°; N1-S2-C5-C6 89°; hydrogen bond N1-H···N16 2.12 Å,0.086